Calculated bonds broken and formed (isolated molecules, 298.15 K, bond dissociation enthalpies in kcal/mol, from a machine-learned potential, ±0.5 kcal/mol)

CP(C)C(CF)N=O + S -> FCS + CP(C)CN=O
Broken: C-C in CP(C)C(CF)N=O 59.1, S-H in S 90.9
Formed: C-S in FCS 75.8, C-H in CP(C)CN=O 68.6
ΔH = 150.0 - 144.4 = 5.6 kcal/mol